## Computed vibrations (isolated molecules, harmonic)

### CC(=O)N[C@@H](O)C(=O)OCC1CC1, C8H13NO4

Harmonic vibrations (cm^-1): 28, 42, 46, 64, 75, 102, 120, 140, 215, 240, 264, 306, 345, 397, 443, 494, 498, 546, 567, 624, 660, 729, 778, 805, 822, 850, 890, 937, 958, 991, 1007, 1024, 1039, 1056, 1064, 1081, 1101, 1146, 1170, 1204, 1218, 1225, 1238, 1269, 1291, 1333, 1380, 1390, 1406, 1438, 1460, 1478, 1482, 1494, 1502, 1522, 1562, 1723, 1787, 3044, 3061, 3080, 3139, 3145, 3147, 3152, 3154, 3194, 3234, 3247, 3625, 3740
Zero-point energy: 134.4 kcal/mol
Entropy at 298.15 K (vibrations below 60 cm^-1 counted as 60): 501.6 J/(mol K)
Rotational constants (GHz): 2.187, 0.315, 0.303

### CC(=O)N[C@@H](O)C(=O)OCCc1ccccc1, C12H15NO4

Harmonic vibrations (cm^-1): 23, 25, 36, 46, 57, 82, 97, 107, 122, 151, 222, 270, 290, 312, 346, 386, 410, 413, 470, 502, 504, 526, 557, 578, 628, 630, 679, 712, 721, 765, 775, 804, 860, 861, 918, 930, 981, 989, 994, 1007, 1013, 1020, 1032, 1052, 1064, 1082, 1093, 1115, 1169, 1173, 1204, 1224, 1232, 1238, 1268, 1288, 1317, 1334, 1369, 1379, 1389, 1406, 1414, 1454, 1481, 1485, 1489, 1496, 1502, 1536, 1560, 1633, 1655, 1727, 1790, 3050, 3060, 3066, 3085, 3102, 3139, 3150, 3162, 3165, 3180, 3188, 3197, 3207, 3616, 3741
Zero-point energy: 163.8 kcal/mol
Entropy at 298.15 K (vibrations below 60 cm^-1 counted as 60): 556.1 J/(mol K)
Rotational constants (GHz): 1.062, 0.211, 0.184